## Deprotonation enthalpies (calculated, gas phase, 298.15 K, from a machine-learned potential, ±3 kJ/mol)

### COC(=O)c1cccc2cc(C(F)(F)F)[nH]c12

ion formed                         atom  deprotonation enthalpy (kJ/mol)
COC(=O)c1cccc2cc(C(F)(F)F)[n-]c12  N     1419.8

### COC(=O)c1cccc2cc(C3CC3)[nH]c12

ion formed                      atom  deprotonation enthalpy (kJ/mol)
COC(=O)c1cccc2cc(C3CC3)[n-]c12  N     1459.7